Calculated vibrations (isolated molecules, harmonic)

CS[C@@]12CCC[C@@](Cl)(/C=C/c3ccccc3)C[C@@H]1C2, C17H21ClS

Frequencies (harmonic, cm-1): 22, 24, 54, 65, 77, 94, 121, 147, 164, 169, 200, 218, 244, 270, 282, 314, 331, 373, 390, 404, 410, 422, 459, 481, 517, 523, 564, 627, 632, 650, 690, 705, 738, 759, 783, 815, 844, 851, 856, 863, 871, 908, 924, 934, 942, 969, 975, 988, 995, 1002, 1006, 1017, 1022, 1047, 1050, 1060, 1082, 1096, 1099, 1114, 1153, 1173, 1174, 1201, 1204, 1233, 1243, 1260, 1283, 1287, 1306, 1317, 1330, 1344, 1347, 1353, 1363, 1365, 1389, 1408, 1423, 1473, 1482, 1484, 1488, 1490, 1491, 1495, 1522, 1532, 1626, 1651, 1699, 3043, 3045, 3048, 3053, 3057, 3078, 3093, 3100, 3119, 3130, 3131, 3144, 3150, 3158, 3170, 3173, 3180, 3190, 3198, 3208, 3227
Zero-point energy: 888.4 kJ/mol
Entropy at 298.15 K (vibrations below 60 cm^-1 counted as 60): 582.4 J/(mol K)
Rotational constants (GHz): 0.488, 0.166, 0.138

CS[C@@]12CCC[C@@](Cl)(/C=C/c3ccccc3)C[C@H]1C2, C17H21ClS

Frequencies (harmonic, cm-1): 19, 30, 61, 76, 86, 91, 115, 156, 179, 185, 200, 217, 241, 256, 296, 310, 347, 355, 371, 409, 412, 427, 453, 477, 517, 544, 555, 568, 623, 628, 682, 703, 740, 747, 766, 828, 848, 855, 859, 862, 875, 884, 906, 932, 937, 976, 982, 987, 988, 992, 1005, 1009, 1017, 1046, 1052, 1064, 1075, 1099, 1105, 1136, 1152, 1173, 1186, 1201, 1208, 1235, 1248, 1261, 1272, 1289, 1310, 1323, 1332, 1339, 1346, 1354, 1362, 1366, 1381, 1396, 1452, 1473, 1478, 1482, 1483, 1490, 1494, 1504, 1506, 1533, 1626, 1651, 1700, 3033, 3039, 3040, 3052, 3056, 3075, 3085, 3098, 3106, 3127, 3129, 3134, 3144, 3154, 3170, 3173, 3180, 3190, 3198, 3208, 3221
Zero-point energy: 887.5 kJ/mol
Entropy at 298.15 K (vibrations below 60 cm^-1 counted as 60): 579.7 J/(mol K)
Rotational constants (GHz): 0.549, 0.159, 0.137

CS[C@@]12CCC[C@@](Cl)(/C=C\c3ccccc3)C[C@@H]1C2, C17H21ClS

Frequencies (harmonic, cm-1): 20, 39, 56, 70, 75, 99, 129, 160, 173, 192, 200, 224, 246, 281, 286, 326, 331, 353, 382, 409, 416, 437, 459, 471, 518, 524, 542, 608, 626, 695, 707, 713, 735, 741, 771, 795, 815, 848, 860, 866, 876, 906, 927, 940, 949, 968, 975, 986, 993, 997, 1006, 1008, 1017, 1042, 1050, 1058, 1075, 1091, 1098, 1109, 1137, 1172, 1187, 1196, 1200, 1222, 1240, 1260, 1264, 1296, 1312, 1324, 1334, 1345, 1353, 1357, 1379, 1387, 1393, 1430, 1443, 1472, 1478, 1483, 1486, 1489, 1491, 1495, 1507, 1531, 1623, 1648, 1696, 3023, 3037, 3042, 3042, 3049, 3070, 3089, 3096, 3129, 3130, 3131, 3134, 3143, 3154, 3168, 3173, 3180, 3189, 3197, 3207, 3226
Zero-point energy: 888.3 kJ/mol
Entropy at 298.15 K (vibrations below 60 cm^-1 counted as 60): 576.3 J/(mol K)
Rotational constants (GHz): 0.455, 0.236, 0.179

CS[C@@]12CCC[C@@H]1C[C@@H](C(=O)N[C@@H]1CN1)CC2, C13H22N2OS

Frequencies (harmonic, cm-1): 28, 39, 48, 67, 86, 110, 121, 158, 169, 186, 193, 217, 243, 246, 318, 322, 351, 388, 398, 436, 450, 498, 530, 583, 600, 636, 650, 673, 741, 745, 797, 802, 828, 844, 854, 861, 909, 920, 934, 948, 961, 966, 972, 985, 992, 1024, 1044, 1059, 1067, 1076, 1098, 1128, 1140, 1146, 1158, 1163, 1188, 1216, 1231, 1246, 1253, 1262, 1268, 1281, 1300, 1312, 1314, 1322, 1331, 1336, 1352, 1355, 1363, 1375, 1383, 1391, 1398, 1441, 1474, 1474, 1487, 1491, 1492, 1495, 1501, 1503, 1515, 1524, 1759, 3018, 3025, 3035, 3040, 3044, 3045, 3050, 3058, 3066, 3071, 3088, 3089, 3095, 3098, 3116, 3132, 3134, 3143, 3157, 3231, 3509, 3607
Zero-point energy: 899.6 kJ/mol
Entropy at 298.15 K (vibrations below 60 cm^-1 counted as 60): 557.5 J/(mol K)
Rotational constants (GHz): 0.751, 0.252, 0.222

CS[C@@]12CCC[C@@H]1C[C@@H](C(=O)N[C@H]1CN1)CC2, C13H22N2OS

Frequencies (harmonic, cm-1): 6, 35, 42, 50, 69, 109, 133, 160, 173, 180, 186, 202, 236, 248, 304, 322, 351, 389, 397, 414, 438, 457, 502, 506, 600, 634, 670, 741, 762, 772, 800, 802, 840, 855, 863, 900, 910, 929, 933, 942, 955, 962, 973, 985, 1007, 1030, 1040, 1047, 1059, 1066, 1083, 1108, 1124, 1134, 1141, 1161, 1186, 1205, 1218, 1231, 1249, 1261, 1267, 1277, 1291, 1300, 1312, 1318, 1328, 1334, 1340, 1354, 1360, 1370, 1381, 1392, 1408, 1436, 1474, 1487, 1491, 1492, 1495, 1501, 1502, 1510, 1523, 1542, 1740, 3016, 3019, 3025, 3035, 3041, 3043, 3045, 3054, 3066, 3070, 3085, 3088, 3097, 3099, 3116, 3132, 3137, 3142, 3182, 3236, 3543, 3651
Zero-point energy: 898.6 kJ/mol
Entropy at 298.15 K (vibrations below 60 cm^-1 counted as 60): 563.1 J/(mol K)
Rotational constants (GHz): 0.905, 0.203, 0.183